Bond strengths (computed, gas phase, 298.15 K, some bonds left out, machine-learned potential, ±0.02 eV):

CSC1CCCC(F)O1

bond: radicals formed | bond dissociation enthalpy (eV)
- C-S: C[S] + FC1CCC[CH]O1 | 3.120
- C-S: [CH3] + FC1CCCC([S])O1 | 3.253
- C-H: CS[C]1CCCC(F)O1 + [H] | 4.020
- C-H: [CH2]SC1CCCC(F)O1 + [H] | 4.121
- C-H: CSC1CCC[C](F)O1 + [H] | 4.294
- C-H: CSC1C[CH]CC(F)O1 + [H] | 4.318
- C-H: CSC1[CH]CCC(F)O1 + [H] | 4.368
- C-H: CSC1CC[CH]C(F)O1 + [H] | 4.372
- C-F: CSC1CCC[CH]O1 + [F] | 5.118

ClC1CCCCO1

- C-Cl: [Cl] + [CH]1CCCCO1 | 3.698
- C-H: Cl[C]1CCCCO1 + [H] | 4.198
- C-H: ClC1CCC[CH]O1 + [H] | 4.240
- C-H: ClC1C[CH]CCO1 + [H] | 4.328
- C-H: ClC1CC[CH]CO1 + [H] | 4.344

FC1CCCC(Br)O1

- C-Br: FC1CCC[CH]O1 + [Br] | 2.988
- C-H: FC1CCC[C](Br)O1 + [H] | 4.207
- C-H: F[C]1CCCC(Br)O1 + [H] | 4.262
- C-H: FC1C[CH]CC(Br)O1 + [H] | 4.329
- C-H: FC1[CH]CCC(Br)O1 + [H] | 4.410
- C-F: [F] + BrC1CCC[CH]O1 | 5.048

FC1CCCC(F)O1

- C-H: F[C]1CCCC(F)O1 + [H] | 4.279
- C-H: FC1C[CH]CC(F)O1 + [H] | 4.300
- C-H: FC1[CH]CCC(F)O1 + [H] | 4.364
- C-F: [F] + FC1CCC[CH]O1 | 5.082

N#CC1CCCC(O)O1

- C-H: N#C[C]1CCCC(O)O1 + [H] | 3.811
- C-H: N#CC1CCC[C](O)O1 + [H] | 4.124
- C-H: N#CC1C[CH]CC(O)O1 + [H] | 4.330
- C-O: N#CC1CCC[CH]O1 + [OH] | 4.366
- C-H: N#CC1[CH]CCC(O)O1 + [H] | 4.402
- C-H: N#CC1CC[CH]C(O)O1 + [H] | 4.404
- O-H: N#CC1CCCC([O])O1 + [H] | 4.616
- C-C: [C]#N + OC1CCC[CH]O1 | 4.987